Computed geometry of C[C@@H](OC(=O)[C@@H]1CCN[C@H](B(O)O)C1)c1ncsn1, C10H16BN3O4S (isolated molecules, Å, at the energy minimum)

Rotational constants (GHz): 0.677, 0.164, 0.152

35
C10H16BN3O4S
H -2.9469 -2.1941 -0.3502
H -1.7341 -3.1265 -2.1983
C 1.5426 1.3801 2.7076
O -1.2827 1.5975 1.7111
N 1.3542 0.0868 2.8227
O -1.0160 -0.3045 -4.7284
C -1.1971 -1.3515 0.5515
H 2.5286 1.5570 5.7500
C 1.2851 2.1137 1.4204
S 1.7560 -0.3361 4.3611
C -1.8671 -2.4016 -0.3147
H -2.4999 -0.8457 -2.4639
N -1.2798 -2.4036 -1.6533
H 0.3530 -2.6560 -3.1500
H -0.4667 -0.4259 -5.5058
C 2.1730 1.2624 4.7750
C -0.7145 1.0553 0.7982
C -0.7638 -0.0163 -1.5180
H 3.1625 1.6419 0.4912
C 2.5783 2.5239 0.7476
H -0.8941 0.9445 -2.0177
H 2.3607 3.0803 -0.1611
C -1.4390 -1.1154 -2.3482
H -0.1377 -1.5865 0.6693
H 0.6718 2.9826 1.6560
H -1.6510 -1.3382 1.5426
B -0.7117 -1.1990 -3.7503
O 0.5855 1.2730 0.5039
N 2.0093 2.0922 3.7789
C -1.3395 0.0265 -0.1064
H -1.7323 -3.3906 0.1225
O 0.2504 -2.1389 -3.9582
H 0.3077 -0.2156 -1.4577
H 3.1573 3.1513 1.4215
H -2.4021 0.2771 -0.1489